Isomers of C10H12O3 (calculated, isolated molecules, 298.15 K, machine-learned potential, ±0.6 kcal/mol):

isomer: ΔH relative to the lowest isomer listed (kcal/mol)
- O=C(O)[C@@H](O)CCc1ccccc1: 0.0
- CC(=O)C(O)(O)Cc1ccccc1: 8.3
- COC(=O)C[C@@H](O)c1ccccc1: 9.2
- Cc1ccc(C(O)(O)CC=O)cc1: 12.3
- CC(=O)C[C@@H](O)Oc1ccccc1: 16.8
- COc1ccc([C@@H](O)CC=O)cc1: 31.8
- COc1ccc(C[C@@H](O)C=O)cc1: 32.1
- O[C@@H](C[C@H]1CO1)Oc1ccccc1: 46.2